Enthalpies of homolysis of N=C(Cc1cccs1)OCC=O (calculated, isolated molecules, 298.15 K, ±2 kJ/mol):

bond	radicals formed	enthalpy of homolysis (kJ/mol)
C-H	N=C(Cc1cc[c]s1)OCC=O + [H] (hydrogen atom)	493.3
C-H	N=C(Cc1c[c]cs1)OCC=O + [H] (hydrogen atom)	484.2
C-H	N=C(Cc1[c]ccs1)OCC=O + [H] (hydrogen atom)	483.8
C-C	[CH2]C(=N)OCC=O + [c]1cccs1	428.2
N-H	[N]=C(Cc1cccs1)OCC=O + [H] (hydrogen atom)	423.6
C-O	N=[C]Cc1cccs1 + [O]CC=O	421.9
C-H	N=C(Cc1cccs1)OC[C]=O + [H] (hydrogen atom)	374.5
C-H	N=C(Cc1cccs1)O[CH]C=O + [H] (hydrogen atom)	368.8
C-H	N=C([CH]c1cccs1)OCC=O + [H] (hydrogen atom)	351.4
C-C	[CH2]OC(=N)Cc1cccs1 + [CH]=O (formyl radical)	340.9
C-C	N=[C]OCC=O + [CH2]c1cccs1	340.7
C-O	N=C([O])Cc1cccs1 + [CH2]C=O	304.0